**Conformers, computed (isolated molecules, atoms numbered as in the SMILES, hydrogens last, from a machine-learned potential, ±0.4 kJ/mol)**

CC(C)(C)C(O)(O)CCc1ccccc1:

conformer: shape | ΔE (kJ/mol)
1: C1-C2-C5-O6 56°; C2-C5-O6-H25 62°; C2-C5-O7-H26 176°; C2-C5-C8-C9 166°; C5-C8-C9-C10 63° | 0.00
2: C1-C2-C5-O6 173°; C2-C5-O6-H25 -60°; C2-C5-O7-H26 175°; C2-C5-C8-C9 173°; C5-C8-C9-C10 176° | 3.22
3: C1-C2-C5-O6 65°; C2-C5-O6-H25 -169°; C2-C5-O7-H26 63°; C2-C5-C8-C9 -151°; C5-C8-C9-C10 -57° | 9.83
4: C1-C2-C5-O6 65°; C2-C5-O6-H25 -179°; C2-C5-O7-H26 61°; C2-C5-C8-C9 92°; C5-C8-C9-C10 -178° | 12.62

CC[C@@]1(C)CCOc2ncnc(N)c21:

1: C1-C2-C3-C4 167°; N11-C12-N13-H28 -155° | 0.00
2: C1-C2-C3-C4 -46°; N11-C12-N13-H28 154° | 5.41
3: C1-C2-C3-C4 -52°; N11-C12-N13-H28 -155° | 6.17
4: C1-C2-C3-C4 68°; N11-C12-N13-H28 -154° | 11.63

CC[C@@H]1CN(O)CCO1:

1: C1-C2-C3-C4 -177°; C4-N5-O6-H18 121°; C2 on C3 equatorial; O6 on N5 equatorial | 0.00
2: C1-C2-C3-C4 -65°; C4-N5-O6-H18 121°; C2 on C3 equatorial; O6 on N5 equatorial | 2.21
3: C1-C2-C3-C4 62°; C4-N5-O6-H18 122°; C2 on C3 equatorial; O6 on N5 equatorial | 3.75
4: C1-C2-C3-C4 -177°; C4-N5-O6-H18 -122°; C2 on C3 equatorial; O6 on N5 axial | 6.36
5: C1-C2-C3-C4 -64°; C4-N5-O6-H18 -121°; C2 on C3 equatorial; O6 on N5 axial | 9.00

CC[C@@]1(OC(F)(F)F)CCCSC[C@@H]1OC(F)(F)F:

1: C1-C2-C3-O4 -178°; C2-C3-O4-C5 40°; C3-O4-C5-F6 -78°; C13-C14-O15-C16 98°; C14-O15-C16-F17 -176° | 0.00
2: C1-C2-C3-O4 44°; C2-C3-O4-C5 78°; C3-O4-C5-F6 -44°; C13-C14-O15-C16 101°; C14-O15-C16-F17 63° | 9.94
3: C1-C2-C3-O4 -66°; C2-C3-O4-C5 -41°; C3-O4-C5-F6 -163°; C13-C14-O15-C16 103°; C14-O15-C16-F17 -60° | 12.91
4: C1-C2-C3-O4 -66°; C2-C3-O4-C5 136°; C3-O4-C5-F6 173°; C13-C14-O15-C16 97°; C14-O15-C16-F17 -63° | 13.71
5: C1-C2-C3-O4 31°; C2-C3-O4-C5 62°; C3-O4-C5-F6 -124°; C13-C14-O15-C16 102°; C14-O15-C16-F17 -58° | 16.42

N#CCC[C@@H](Cl)N=O:

1: C2-C3-C4-C5 61°; C3-C4-C5-Cl6 64°; C4-C5-N7-O8 113° | 0.00
2: C2-C3-C4-C5 -62°; C3-C4-C5-Cl6 176°; C4-C5-N7-O8 116° | 2.59
3: C2-C3-C4-C5 178°; C3-C4-C5-Cl6 63°; C4-C5-N7-O8 112° | 2.88
4: C2-C3-C4-C5 -179°; C3-C4-C5-Cl6 -57°; C4-C5-N7-O8 118° | 3.26
5: C2-C3-C4-C5 -175°; C3-C4-C5-Cl6 172°; C4-C5-N7-O8 -8° | 8.91

N#C[C@@H]1CC[C@@H](C2CC2)C1:

1: C5-C6-C7-C8 -157° | 0.00
2: C5-C6-C7-C8 -85° | 1.43
3: C5-C6-C7-C8 36° | 3.71
4: C5-C6-C7-C8 160° | 4.13